Reaction enthalpies from bond strengths (calculated, isolated molecules, 298.15 K, bond dissociation enthalpies in kJ/mol, ±2 kJ/mol)

C=Cc1nc([N+](=O)[O-])cs1 + S (hydrogen sulfide) → O=[N+]([O-])c1csc(S)n1 + C=C (ethylene); broken C-C in C=Cc1nc([N+](=O)[O-])cs1 497, S-H in S (hydrogen sulfide) 380; formed C-S in O=[N+]([O-])c1csc(S)n1 368, C-H in C=C (ethylene) 462; ΔH 877 - 830 = 47 kJ/mol

C=Cc1nccs1 + OO (hydrogen peroxide) → Oc1nccs1 + C=CO (vinyl alcohol); broken C-C in C=Cc1nccs1 489, O-O in OO (hydrogen peroxide) 210; formed C-O in Oc1nccs1 473, C-O in C=CO (vinyl alcohol) 459; ΔH 699 - 932 = -233 kJ/mol

CC(=O)Nc1csc(Cc2ccccc2)n1 + S (hydrogen sulfide) → CC(=O)S + Nc1csc(Cc2ccccc2)n1; broken C-N in CC(=O)Nc1csc(Cc2ccccc2)n1 346, S-H in S (hydrogen sulfide) 380; formed C-S in CC(=O)S 310, N-H in Nc1csc(Cc2ccccc2)n1 368; ΔH 726 - 678 = 48 kJ/mol